Calculated forces (±0.009 eV/Å), one bond to hydrogen stretched or pressed. Atoms in the order of the SMILES, hydrogens last

molecule,bond,relaxed length (Å),length (Å),"force on H, away from its neighbour (eV/Å)",energy above the relaxed shape (eV)
FC(F)COC(=S)CC1CCC1,C11–H22,1.086,0.955,6.481,0.373
CN(C)[C@H]1CC[C@@H](C#N)C1,C6–H21,1.088,1.415,-4.412,0.980
C=C/C=C(/CF)C(=O)c1ccccc1,C10–H21,1.080,0.951,6.696,0.382